Calculated forces (±0.009 eV/Å), one bond to hydrogen stretched or pressed. Atoms in the order of the SMILES, hydrogens last

| molecule | bond | relaxed length (Å) | length (Å) | force on H, away from its neighbour (eV/Å) | energy above the relaxed shape (eV) |
| --- | --- | --- | --- | --- | --- |
| CC/C=C/C=C\C=C\C1CC1 | C4–H18 | 1.09 | 0.95 | 6.64 | 0.38 |
| CCC(=O)CCC(=O)C(=O)OC | C2–H16 | 1.10 | 1.01 | 3.61 | 0.14 |